Computed conformers (gas phase, atoms numbered as in the SMILES, hydrogens last, ±0.004 eV)

**CCOC[Si](C)(C)[C@@]12C[C@H](CN)[C@@H](O)C[C@@H]1NCO2**

| conformer | shape | relative energy (eV) |
| --- | --- | --- |
| 1 | C1-C2-O3-C4 77°; C2-O3-C4-Si5 -172°; O3-C4-Si5-C6 -178°; C4-Si5-C8-C9 -162°; C9-C10-C11-N12 175°; hydrogen bond O14-H···N12 2.10 Å; hydrogen bond N17-H···O3 2.20 Å | 0.000 |
| 2 | C1-C2-O3-C4 73°; C2-O3-C4-Si5 176°; O3-C4-Si5-C6 -56°; C4-Si5-C8-C9 -65°; C9-C10-C11-N12 166°; Si5 on C8 axial; O19 on C8 equatorial; C11 on C10 equatorial; O14 on C13 equatorial; N17 on C16 axial; hydrogen bond N12-H···O14 2.27 Å | 0.015 |
| 3 | C1-C2-O3-C4 -79°; C2-O3-C4-Si5 172°; O3-C4-Si5-C6 48°; C4-Si5-C8-C9 71°; C9-C10-C11-N12 175°; hydrogen bond O14-H···N12 2.10 Å | 0.020 |
| 4 | C1-C2-O3-C4 178°; C2-O3-C4-Si5 -113°; O3-C4-Si5-C6 -60°; C4-Si5-C8-C9 66°; C9-C10-C11-N12 -69°; Si5 on C8 axial; O19 on C8 equatorial; C11 on C10 equatorial; O14 on C13 equatorial; N17 on C16 axial | 0.061 |
| 5 | C1-C2-O3-C4 75°; C2-O3-C4-Si5 173°; O3-C4-Si5-C6 -56°; C4-Si5-C8-C9 174°; C9-C10-C11-N12 164°; hydrogen bond N12-H···O14 2.23 Å; hydrogen bond N17-H···O3 2.11 Å | 0.085 |

**CCOC[Si](C)(C)[C@@H]1CCCOC1**

| conformer | shape | relative energy (eV) |
| --- | --- | --- |
| 1 | C1-C2-O3-C4 180°; C2-O3-C4-Si5 180°; O3-C4-Si5-C6 -58°; C4-Si5-C8-C9 -59°; Si5 on C8 equatorial | 0.000 |
| 2 | C1-C2-O3-C4 -73°; C2-O3-C4-Si5 -178°; O3-C4-Si5-C6 175°; C4-Si5-C8-C9 45°; Si5 on C8 equatorial | 0.024 |
| 3 | C1-C2-O3-C4 74°; C2-O3-C4-Si5 176°; O3-C4-Si5-C6 53°; C4-Si5-C8-C9 -178°; Si5 on C8 equatorial | 0.039 |
| 4 | C1-C2-O3-C4 78°; C2-O3-C4-Si5 -178°; O3-C4-Si5-C6 -175°; C4-Si5-C8-C9 -73°; Si5 on C8 equatorial | 0.049 |
| 5 | C1-C2-O3-C4 -77°; C2-O3-C4-Si5 -178°; O3-C4-Si5-C6 -59°; C4-Si5-C8-C9 -60°; Si5 on C8 equatorial | 0.052 |

**CCOC[Si](C)(C)Cc1cnc2nc(C)nnc2n1**

| conformer | shape | relative energy (eV) |
| --- | --- | --- |
| 1 | C1-C2-O3-C4 -178°; C2-O3-C4-Si5 -168°; O3-C4-Si5-C6 -43°; C4-Si5-C8-C9 -45°; Si5-C8-C9-C10 -87° | 0.000 |
| 2 | C1-C2-O3-C4 -178°; C2-O3-C4-Si5 -170°; O3-C4-Si5-C6 -43°; C4-Si5-C8-C9 -41°; Si5-C8-C9-C10 -88° | 0.001 |
| 3 | C1-C2-O3-C4 -180°; C2-O3-C4-Si5 173°; O3-C4-Si5-C6 -167°; C4-Si5-C8-C9 -35°; Si5-C8-C9-C10 103° | 0.011 |
| 4 | C1-C2-O3-C4 178°; C2-O3-C4-Si5 177°; O3-C4-Si5-C6 177°; C4-Si5-C8-C9 52°; Si5-C8-C9-C10 -93° | 0.027 |

**CCOC[Si](C)(C)N1CCCCc2cccnc21**

| conformer | shape | relative energy (eV) |
| --- | --- | --- |
| 1 | C1-C2-O3-C4 -178°; C2-O3-C4-Si5 179°; O3-C4-Si5-C6 179°; C4-Si5-N8-C9 73° | 0.000 |
| 2 | C1-C2-O3-C4 180°; C2-O3-C4-Si5 176°; O3-C4-Si5-C6 174°; C4-Si5-N8-C9 72° | 0.000 |
| 3 | C1-C2-O3-C4 -180°; C2-O3-C4-Si5 -180°; O3-C4-Si5-C6 44°; C4-Si5-N8-C9 45° | 0.003 |
| 4 | C1-C2-O3-C4 179°; C2-O3-C4-Si5 178°; O3-C4-Si5-C6 -68°; C4-Si5-N8-C9 39° | 0.007 |
| 5 | C1-C2-O3-C4 180°; C2-O3-C4-Si5 83°; O3-C4-Si5-C6 43°; C4-Si5-N8-C9 162° | 0.076 |

**CCOC[Si](C)(C)OB(O)[C@@H]1CCCC[C@@H]1S**

| conformer | shape | relative energy (eV) |
| --- | --- | --- |
| 1 | C1-C2-O3-C4 -177°; C2-O3-C4-Si5 -179°; O3-C4-Si5-C6 61°; C4-Si5-O8-B9 3°; Si5-O8-B9-O10 27°; B9 on C11 equatorial; S17 on C16 axial; hydrogen bond O10-H···O3 1.81 Å | 0.000 |
| 2 | C1-C2-O3-C4 -74°; C2-O3-C4-Si5 -177°; O3-C4-Si5-C6 62°; C4-Si5-O8-B9 -180°; Si5-O8-B9-O10 -1°; B9 on C11 axial; S17 on C16 equatorial | 0.159 |
| 3 | C1-C2-O3-C4 179°; C2-O3-C4-Si5 177°; O3-C4-Si5-C6 -64°; C4-Si5-O8-B9 -93°; Si5-O8-B9-O10 -174°; B9 on C11 equatorial; S17 on C16 axial | 0.223 |
| 4 | C1-C2-O3-C4 -72°; C2-O3-C4-Si5 -176°; O3-C4-Si5-C6 -59°; C4-Si5-O8-B9 93°; Si5-O8-B9-O10 20°; B9 on C11 equatorial; S17 on C16 axial | 0.265 |
| 5 | C1-C2-O3-C4 -73°; C2-O3-C4-Si5 -176°; O3-C4-Si5-C6 60°; C4-Si5-O8-B9 17°; Si5-O8-B9-O10 -7°; B9 on C11 axial; S17 on C16 equatorial | 0.351 |

**CCOC[Si](C)(C)OB(O)[C@@H]1CCCC[C@H]1S**

| conformer | shape | relative energy (eV) |
| --- | --- | --- |
| 1 | C1-C2-O3-C4 -73°; C2-O3-C4-Si5 -174°; O3-C4-Si5-C6 62°; C4-Si5-O8-B9 -177°; Si5-O8-B9-O10 -1°; B9 on C11 equatorial; S17 on C16 equatorial | 0.000 |
| 2 | C1-C2-O3-C4 -176°; C2-O3-C4-Si5 96°; O3-C4-Si5-C6 -45°; C4-Si5-O8-B9 -56°; Si5-O8-B9-O10 -170°; B9 on C11 equatorial; S17 on C16 equatorial | 0.001 |
| 3 | C1-C2-O3-C4 -180°; C2-O3-C4-Si5 -179°; O3-C4-Si5-C6 63°; C4-Si5-O8-B9 -178°; Si5-O8-B9-O10 -2°; B9 on C11 equatorial; S17 on C16 equatorial | 0.010 |
| 4 | C1-C2-O3-C4 -177°; C2-O3-C4-Si5 103°; O3-C4-Si5-C6 66°; C4-Si5-O8-B9 -59°; Si5-O8-B9-O10 -1°; B9 on C11 equatorial; S17 on C16 equatorial | 0.051 |
| 5 | C1-C2-O3-C4 64°; C2-O3-C4-Si5 61°; O3-C4-Si5-C6 41°; C4-Si5-O8-B9 -176°; Si5-O8-B9-O10 -7°; B9 on C11 equatorial; S17 on C16 equatorial | 0.106 |